Reaction enthalpies from bond strengths (computed, gas phase, 298.15 K, bond dissociation enthalpies in kJ/mol, from a machine-learned potential, ±2 kJ/mol)

CC(C)c1ccccc1F + CCl (chloromethane) → CC(C)C (isobutane) + Fc1ccccc1Cl
Broken: C-C in CC(C)c1ccccc1F 430.2, C-Cl in CCl (chloromethane) 349.7
Formed: C-C in CC(C)C (isobutane) 369.2, C-Cl in Fc1ccccc1Cl 404.4
ΔH = 779.9 - 773.6 = 6.3 kJ/mol

CC(C)c1ccccc1O + F (hydrogen fluoride) → CC(C)F + Oc1ccccc1 (phenol)
Broken: C-C in CC(C)c1ccccc1O 420.7, F-H in F (hydrogen fluoride) 570.3
Formed: C-F in CC(C)F 482.4, C-H in Oc1ccccc1 (phenol) 473.7
ΔH = 991.0 - 956.1 = 34.9 kJ/mol

CCc1ccccc1Br + CCl (chloromethane) → C (methane) + CCc1c(Cl)cccc1Br
Broken: H-C in CCc1ccccc1Br 470.1, C-Cl in CCl (chloromethane) 349.7
Formed: H-C in C (methane) 438.0, C-Cl in CCc1c(Cl)cccc1Br 401.8
ΔH = 819.8 - 839.8 = -20.0 kJ/mol

CCc1ccccc1C(=O)OC + S (hydrogen sulfide) → CS (methanethiol) + COC(=O)c1ccccc1C
Broken: C-C in CCc1ccccc1C(=O)OC 325.2, S-H in S (hydrogen sulfide) 380.5
Formed: C-S in CS (methanethiol) 311.1, C-H in COC(=O)c1ccccc1C 377.0
ΔH = 705.7 - 688.1 = 17.6 kJ/mol